Distorted molecules, computed positions (Å) and forces (meV/Å, ±9). Atoms in the order of the SMILES, hydrogens last

C=C[C@@H](CO)C[C@@H](C=C)c1ccccc1

Energy above the relaxed shape: 2252 meV

| atom | x (Å) | y (Å) | z (Å) | Fx (meV/Å) | Fy (meV/Å) | Fz (meV/Å) |
| --- | --- | --- | --- | --- | --- | --- |
| C1 | -0.767 | -0.202 | -3.675 | 220 | 373 | 2260 |
| C2 | -1.225 | -0.111 | -2.398 | 408 | -287 | -3265 |
| C3 | -0.968 | 1.027 | -1.547 | -920 | -174 | 4297 |
| C4 | -2.188 | 1.928 | -1.385 | -1529 | 986 | -2294 |
| O5 | -2.537 | 2.526 | -2.764 | 289 | 2163 | 4638 |
| C6 | -0.618 | 0.539 | -0.049 | 275 | -1581 | -2844 |
| C7 | 0.688 | -0.257 | -0.022 | 1487 | 4569 | 3622 |
| C8 | 1.974 | 0.739 | -0.148 | -1545 | -9344 | -344 |
| C9 | 1.926 | 1.971 | -0.204 | 3613 | 7391 | -78 |
| C10 | 0.804 | -1.007 | 1.284 | 101 | 1526 | 718 |
| C11 | 0.998 | -0.296 | 2.525 | -723 | -3152 | -1752 |
| C12 | 0.942 | -1.024 | 3.666 | 555 | 578 | 3098 |
| C13 | 0.746 | -2.428 | 3.683 | 1189 | 1775 | 4058 |
| C14 | 0.702 | -3.069 | 2.537 | -1404 | -2385 | -2888 |
| C15 | 0.637 | -2.357 | 1.322 | 376 | -545 | 195 |
| H16 | -0.985 | -1.024 | -4.278 | -565 | -1195 | -844 |
| H17 | -0.001 | 0.433 | -4.031 | 473 | 866 | -345 |
| H18 | -1.936 | -0.867 | -2.172 | -630 | -379 | 903 |
| H19 | -0.124 | 1.599 | -1.801 | 879 | 729 | -1019 |
| H20 | -3.126 | 1.363 | -1.022 | 1566 | 857 | -335 |
| H21 | -1.984 | 2.847 | -0.788 | -194 | -994 | -251 |
| H22 | -2.506 | 1.821 | -3.323 | 106 | -3039 | -2506 |
| H23 | -0.623 | 1.325 | 0.618 | 356 | 1988 | 1304 |
| H24 | -1.371 | -0.112 | 0.328 | -965 | -668 | -12 |
| H25 | 0.725 | -0.919 | -0.764 | 146 | -2583 | -3210 |
| H26 | 2.877 | 0.114 | -0.291 | -317 | 837 | 305 |
| H27 | 1.119 | 2.626 | -0.113 | -1476 | 505 | 107 |
| H28 | 2.927 | 2.550 | -0.255 | -1664 | -918 | -92 |
| H29 | 1.161 | 0.709 | 2.535 | 438 | 2585 | -22 |
| H30 | 1.146 | -0.497 | 4.677 | -537 | -912 | -1799 |
| H31 | 0.818 | -2.914 | 4.698 | -339 | 323 | -1432 |
| H32 | 0.507 | -4.149 | 2.502 | 375 | 409 | 39 |
| H33 | 0.497 | -2.875 | 0.392 | -49 | -307 | -209 |

C[Si](C)(C)CC(=S)OCOC(F)(F)F

Energy above the relaxed shape: 962 meV

| atom | x (Å) | y (Å) | z (Å) | Fx (meV/Å) | Fy (meV/Å) | Fz (meV/Å) |
| --- | --- | --- | --- | --- | --- | --- |
| C1 | -2.922 | 0.736 | 1.581 | 797 | -1096 | 1328 |
| Si2 | -1.072 | 0.611 | 1.168 | -316 | 134 | 858 |
| C3 | -0.530 | -1.148 | 0.955 | 3532 | 2752 | 5663 |
| C4 | -0.021 | 1.455 | 2.471 | -1098 | 443 | 948 |
| C5 | -0.810 | 1.516 | -0.444 | -210 | 32 | -142 |
| C6 | 0.516 | 1.244 | -0.983 | -879 | -811 | -1465 |
| S7 | 1.825 | 2.106 | -0.656 | 971 | 71 | 93 |
| O8 | 0.397 | 0.181 | -1.903 | 1823 | 473 | 607 |
| C9 | 1.631 | -0.305 | -2.444 | -767 | 57 | 602 |
| O10 | 2.303 | -1.178 | -1.499 | -327 | 1286 | -98 |
| C11 | 2.054 | -2.435 | -1.695 | -853 | -3736 | -837 |
| F12 | 0.743 | -2.773 | -1.762 | -33 | 804 | 322 |
| F13 | 2.574 | -3.244 | -0.771 | 195 | 1076 | 378 |
| F14 | 2.532 | -2.912 | -2.864 | 418 | 570 | -325 |
| H15 | -3.228 | 1.752 | 1.636 | -261 | 972 | -121 |
| H16 | -3.497 | 0.233 | 0.812 | -242 | -172 | 37 |
| H17 | -3.151 | 0.308 | 2.613 | 287 | 257 | -1424 |
| H18 | -1.073 | -1.691 | 0.378 | -3024 | -3396 | -4412 |
| H19 | -0.680 | -1.646 | 1.955 | 57 | 573 | -521 |
| H20 | 0.567 | -1.215 | 0.848 | -581 | -77 | -570 |
| H21 | -0.289 | 2.513 | 2.632 | -207 | -219 | -384 |
| H22 | -0.242 | 1.014 | 3.470 | 504 | -58 | -618 |
| H23 | 1.030 | 1.495 | 2.257 | 509 | -437 | -3 |
| H24 | -0.911 | 2.574 | -0.291 | -111 | 461 | 233 |
| H25 | -1.568 | 1.183 | -1.132 | -328 | -194 | -363 |
| H26 | 1.353 | -0.797 | -3.369 | 109 | -361 | 188 |
| H27 | 2.357 | 0.463 | -2.616 | 36 | 595 | 28 |